Computed enthalpies of homolysis of CN(C)C1CCCC(O)C1 (gas phase, 298.15 K, from a machine-learned potential, ±2 kJ/mol)

bond	radicals formed	enthalpy of homolysis (kJ/mol)
C-N	[CH3] + C[N]C1CCCC(O)C1	321.5
C-N	C[N]C + OC1C[CH]CCC1	323.2
C-H	[CH2]N(C)C1CCCC(O)C1 + [H]	381.5
C-H	CN(C)[C]1CCCC(O)C1 + [H]	382.5
C-H	CN(C)C1CCC[C](O)C1 + [H]	393.8
C-O	CN(C)C1C[CH]CCC1 + [OH]	401.1
C-H	CN(C)C1C[CH]CC(O)C1 + [H]	403.2
C-H	CN(C)C1[CH]C(O)CCC1 + [H]	408.2
C-H	CN(C)C1[CH]CCC(O)C1 + [H]	414.2
C-H	CN(C)C1CC[CH]C(O)C1 + [H]	418.4
O-H	CN(C)C1CCCC([O])C1 + [H]	441.4